# Reaction enthalpies from bond strengths (calculated, isolated molecules, 298.15 K, bond dissociation enthalpies in kJ/mol, ±3 kJ/mol)

FC(F)(Cl)c1nnon1 + hydrogen bromide, Br → Brc1nnon1 + FC(F)Cl; broken C-C in FC(F)(Cl)c1nnon1 450.5, Br-H in hydrogen bromide, Br 364.7; formed C-Br in Brc1nnon1 359.2, C-H in FC(F)Cl 425.4; ΔH 815.2 - 784.6 = 30.6 kJ/mol

FC(F)(F)C(=Nc1nnnc2c1CCC2)c1ccccn1 + water, O → 2-hydroxypyridine, Oc1ccccn1 + FC(F)(F)C=Nc1nnnc2c1CCC2; broken C-C in FC(F)(F)C(=Nc1nnnc2c1CCC2)c1ccccn1 430.5, O-H in water, O 496.4; formed C-O in 2-hydroxypyridine, Oc1ccccn1 481.2, C-H in FC(F)(F)C=Nc1nnnc2c1CCC2 433.0; ΔH 926.9 - 914.2 = 12.7 kJ/mol